# Interaction energies, computed (gas phase, molecules kept rigid in the shapes that they have in contact, zero with the same shapes far apart, ±0.4 kJ/mol)

## CC(=O)OCF and CF, C···F

{"distance_angstrom": 2.54, "energy_kj_per_mol": -6}
{"distance_angstrom": 2.74, "energy_kj_per_mol": -14}
{"distance_angstrom": 2.94, "energy_kj_per_mol": -16}
{"distance_angstrom": 3.14, "energy_kj_per_mol": -15}
{"distance_angstrom": 3.34, "energy_kj_per_mol": -13}
{"distance_angstrom": 3.64, "energy_kj_per_mol": -10}
{"distance_angstrom": 3.94, "energy_kj_per_mol": -8}
{"distance_angstrom": 4.44, "energy_kj_per_mol": -5}
{"distance_angstrom": 4.94, "energy_kj_per_mol": -3}
{"distance_angstrom": 5.94, "energy_kj_per_mol": -2}
{"distance_angstrom": 6.94, "energy_kj_per_mol": -1}
{"distance_angstrom": 8.94, "energy_kj_per_mol": 0}

## C[S@@](=O)/C=C/O and C#C, S···C

{"distance_angstrom": 3.40, "energy_kj_per_mol": -13}
{"distance_angstrom": 3.60, "energy_kj_per_mol": -22}
{"distance_angstrom": 3.80, "energy_kj_per_mol": -24}
{"distance_angstrom": 4.00, "energy_kj_per_mol": -23}
{"distance_angstrom": 4.20, "energy_kj_per_mol": -20}
{"distance_angstrom": 4.50, "energy_kj_per_mol": -16}
{"distance_angstrom": 4.80, "energy_kj_per_mol": -12}
{"distance_angstrom": 5.30, "energy_kj_per_mol": -8}
{"distance_angstrom": 5.80, "energy_kj_per_mol": -5}
{"distance_angstrom": 6.80, "energy_kj_per_mol": -2}
{"distance_angstrom": 7.80, "energy_kj_per_mol": -1}
{"distance_angstrom": 9.80, "energy_kj_per_mol": 0}

## CCCCF and CCO, F···H

{"distance_angstrom": 1.59, "energy_kj_per_mol": -10}
{"distance_angstrom": 1.79, "energy_kj_per_mol": -21}
{"distance_angstrom": 1.99, "energy_kj_per_mol": -23}
{"distance_angstrom": 2.19, "energy_kj_per_mol": -22}
{"distance_angstrom": 2.39, "energy_kj_per_mol": -19}
{"distance_angstrom": 2.69, "energy_kj_per_mol": -15}
{"distance_angstrom": 2.99, "energy_kj_per_mol": -12}
{"distance_angstrom": 3.49, "energy_kj_per_mol": -8}
{"distance_angstrom": 3.99, "energy_kj_per_mol": -5}
{"distance_angstrom": 4.99, "energy_kj_per_mol": -2}
{"distance_angstrom": 5.99, "energy_kj_per_mol": -1}
{"distance_angstrom": 7.99, "energy_kj_per_mol": 0}

## C=C=CCC#N and Oc1ccccc1, N···H

{"distance_angstrom": 1.82, "energy_kj_per_mol": -22}
{"distance_angstrom": 2.02, "energy_kj_per_mol": -34}
{"distance_angstrom": 2.22, "energy_kj_per_mol": -36}
{"distance_angstrom": 2.42, "energy_kj_per_mol": -35}
{"distance_angstrom": 2.62, "energy_kj_per_mol": -31}
{"distance_angstrom": 2.92, "energy_kj_per_mol": -26}
{"distance_angstrom": 3.22, "energy_kj_per_mol": -21}
{"distance_angstrom": 3.72, "energy_kj_per_mol": -14}
{"distance_angstrom": 4.22, "energy_kj_per_mol": -10}
{"distance_angstrom": 5.22, "energy_kj_per_mol": -5}
{"distance_angstrom": 6.22, "energy_kj_per_mol": -2}
{"distance_angstrom": 8.22, "energy_kj_per_mol": -1}